## Bond strengths (computed, isolated molecules, 298.15 K, some bonds left out, from a machine-learned potential, ±0.03 eV)

### CC(=O)c1cc(C#N)ccc1N=Cc1oncc1C(F)C(N)=O

| bond | radicals formed | bond dissociation enthalpy (eV) |
| --- | --- | --- |
| C-C | methyl radical, [CH3] + N#Cc1ccc(N=Cc2oncc2C(F)C(N)=O)c([C]=O)c1 | 3.685 |
| C-C | acetyl radical, C[C]=O + N#Cc1c[c]c(N=Cc2oncc2C(F)C(N)=O)cc1 | 4.249 |
| C-C | CC(=O)c1c[c]ccc1N=Cc1oncc1C(F)C(N)=O + [C]#N | 5.766 |
| C-N | CC(=O)c1[c]ccc(C#N)c1 + [N]=Cc1oncc1C(F)C(N)=O | 4.007 |
| C-C | [CH]=Nc1ccc(C#N)cc1C(C)=O + NC(=O)C(F)c1[c]onc1 | 4.964 |
| C-C | CC(=O)c1cc(C#N)ccc1N=Cc1[c]cno1 + NC(=O)[CH]F | 4.668 |
| C-F | CC(=O)c1cc(C#N)ccc1N=Cc1oncc1[CH]C(N)=O + fluorine atom, [F] | 4.131 |
| C-C | CC(=O)c1cc(C#N)ccc1N=Cc1oncc1[CH]F + N[C]=O | 3.214 |
| C-N | CC(=O)c1cc(C#N)ccc1N=Cc1oncc1C(F)[C]=O + amino radical, [NH2] | 4.453 |
| C-H | [CH2]C(=O)c1cc(C#N)ccc1N=Cc1oncc1C(F)C(N)=O + hydrogen atom, [H] | 4.121 |
| C-H | CC(=O)c1[c]c(C#N)ccc1N=Cc1oncc1C(F)C(N)=O + hydrogen atom, [H] | 4.981 |
| C-H | CC(=O)c1cc(C#N)[c]cc1N=Cc1oncc1C(F)C(N)=O + hydrogen atom, [H] | 4.975 |
| C-H | CC(=O)c1cc(C#N)c[c]c1N=Cc1oncc1C(F)C(N)=O + hydrogen atom, [H] | 4.913 |
| C-H | CC(=O)c1cc(C#N)ccc1N=[C]c1oncc1C(F)C(N)=O + hydrogen atom, [H] | 4.300 |
| C-H | CC(=O)c1cc(C#N)ccc1N=Cc1on[c]c1C(F)C(N)=O + hydrogen atom, [H] | 5.110 |
| C-H | CC(=O)c1cc(C#N)ccc1N=Cc1oncc1[C](F)C(N)=O + hydrogen atom, [H] | 3.644 |
| N-H | CC(=O)c1cc(C#N)ccc1N=Cc1oncc1C(F)C([NH])=O + hydrogen atom, [H] | 5.032 |

### CC(=O)c1cc(C(N)=O)cs1

| bond | radicals formed | bond dissociation enthalpy (eV) |
| --- | --- | --- |
| C-C | methyl radical, [CH3] + NC(=O)c1csc([C]=O)c1 | 3.719 |
| C-C | acetyl radical, C[C]=O + NC(=O)c1c[c]sc1 | 4.513 |
| C-C | CC(=O)c1c[c]cs1 + N[C]=O | 4.488 |
| C-N | CC(=O)c1cc([C]=O)cs1 + amino radical, [NH2] | 4.268 |
| C-H | CC(=O)c1[c]c(C(N)=O)cs1 + hydrogen atom, [H] | 4.966 |
| N-H | CC(=O)c1cc(C([NH])=O)cs1 + hydrogen atom, [H] | 4.786 |
| C-H | CC(=O)c1cc(C(N)=O)[c]s1 + hydrogen atom, [H] | 5.040 |